Computed heats of reaction (isolated molecules, 298.15 K, ±2 kJ/mol):

reaction: ΔH (kJ/mol)
BrC1C=CCC1 + N (ammonia) ⇌ NC1C=CCC1 + Br (hydrogen bromide): 26.3
BrC1C=CCC1 + O (water) ⇌ OC1CCC(Br)C1: -35.1
C#CC1C=CCC1 + O (water) ⇌ C#CC1CCC(O)C1: -40.3
C#CC1C=CCC1 + Br (hydrogen bromide) ⇌ C#CC1CCC(Br)C1: -70.5
C#CC1CCC=C1CO + C (methane) ⇌ C#CC1CCC=C1C + CO (methanol): 17.5
C#CC1CCC=C1CO + C (methane) ⇌ C#C (acetylene) + CC1CCC=C1CO: 26.4
C#CCC1=CCCC1 + ClCl (chlorine) ⇌ C#CCC1=CCCC1Cl + Cl (hydrogen chloride): -133.9
C#CCC1=CCCC1 + O (water) ⇌ C#CCC1(O)CCCC1: -47.3
C#CCC1C=CCC1 + O (water) ⇌ C#CCC1CCCC1O: -38.5
C#CCC1C=CCC1 + O (water) ⇌ C#CCC1CCC(O)C1: -41.2
C#CCC1CCC=C1C + Cl (hydrogen chloride) ⇌ C#CCC1CCC(Cl)C1C: -55.1
C#CCC1CCC=C1C + Cl (hydrogen chloride) ⇌ C#CCC1CCCC1(C)Cl: -61.0
C1=C(C2CC2)CCC1 + Cl (hydrogen chloride) ⇌ ClC1(C2CC2)CCCC1: -60.1
C1=C(C2CC2)CCC1 + Br (hydrogen bromide) ⇌ BrC1(C2CC2)CCCC1: -66.3
C1=CC(C2CCC2)CC1 + Br (hydrogen bromide) ⇌ BrC1CCCC1C1CCC1: -70.8
C1=CC(C2CCC2)CC1 + [H][H] (hydrogen) ⇌ CCC(C)C1C=CCC1: -142.8
C1=CC(C2CO2)CC1 + BrBr (bromine) ⇌ BrC1CCC(C2CO2)C1Br: -120.9
C1=CC(C2CO2)CC1 + Br (hydrogen bromide) ⇌ BrC1CCCC1C1CO1: -67.9
C1=CCCC1 + Cl (hydrogen chloride) ⇌ ClC1CCCC1 (chlorocyclopentane): -61.2
C1=CCCC1 + O (water) ⇌ OC1CCCC1 (hydroxycyclopentane): -36.1
C=C(C)C1=CCCC1 + [H][H] (hydrogen) ⇌ C=C(C)C1CCCC1 (isopropenylcyclopentane): -86.6
C=C(C)C1=CCCC1 + BrBr (bromine) ⇌ C=C(C)C1(Br)CCCC1Br: -103.3
C=CCC1=CCCC1 + O (water) ⇌ CC(O)CC1=CCCC1: -58.4
C=CCC1=CCCC1 + O (water) ⇌ C=CCC1(O)CCCC1: -44.9